# Conformers (calculated, isolated molecules, atoms numbered as in the SMILES, hydrogens last, machine-learned potential, ±0.1 kcal/mol)

## F/C=C/C=C/C=C/Br

conformer: shape, relative energy (kcal/mol)
1: C2-C3-C4-C5 180°; C4-C5-C6-C7 -180°, 0.00
2: C2-C3-C4-C5 -179°; C4-C5-C6-C7 34°, 3.08
3: C2-C3-C4-C5 39°; C4-C5-C6-C7 35°, 5.74

## F/C=C/C=C\C=C/Br

1: C2-C3-C4-C5 -180°; C4-C5-C6-C7 180°, 0.00
2: C2-C3-C4-C5 -178°; C4-C5-C6-C7 58°, 3.76